Relaxed molecules, calculated positions (Å). Atoms in no particular order

22
C7H12O3
H -2.785 -1.439 1.127
C -0.655 -1.447 0.747
H 0.286 1.700 -1.811
C 0.724 0.560 -0.022
H 0.091 -2.144 0.359
H -0.233 3.873 -0.738
H 1.690 2.274 -0.957
O 1.821 -0.642 -1.796
H 3.277 -1.357 -0.217
H -2.317 -2.352 -0.304
C -2.026 -2.105 0.718
O -0.585 2.876 0.967
H -0.870 -0.375 -1.108
H -1.387 0.525 0.318
H -0.370 -1.228 1.778
H -2.038 -3.025 1.300
C 1.773 -0.336 -0.632
H 0.994 0.763 1.013
O 2.669 -0.784 0.269
C 0.685 1.866 -0.807
C -0.628 -0.159 -0.064
C -0.113 2.952 -0.141

SMILES: CCC[C@H](CC=O)C(=O)O

26
C10H11F3OSi
H -1.508 -3.407 4.623
H -1.273 0.723 1.824
O 1.070 -1.613 1.402
C -0.199 0.623 -0.079
C -0.329 -1.341 3.271
H -0.042 -1.327 -0.980
F -0.333 2.441 -4.666
C -0.144 1.998 -0.342
H -0.354 2.695 0.457
H -1.101 -0.691 3.683
H 0.121 -4.069 2.987
Si -0.962 -3.116 3.283
C 0.779 2.103 -3.996
C 0.464 1.578 -2.629
F 1.543 3.202 -3.942
H 0.541 -1.288 3.931
F 1.425 1.204 -4.745
H -2.035 -3.261 2.280
C 0.061 -0.261 -1.134
H 0.592 -0.484 -3.202
C 0.051 -0.868 1.913
C -0.537 0.157 1.271
C 0.396 0.211 -2.398
H 1.361 -1.222 0.571
H 0.230 3.537 -1.786
C 0.182 2.474 -1.600

SMILES: O/C(=C\c1ccc(C(F)(F)F)cc1)C[SiH3]

19
C4H10N2O2S
H 1.950 0.433 1.019
H 1.671 2.931 0.531
O -1.857 -0.120 1.947
H 0.912 2.373 1.857
S 0.489 -1.511 -1.705
C 0.090 -1.316 0.041
H 0.917 -1.757 0.597
H -0.815 -1.879 0.263
C -0.089 0.142 0.457
N 0.932 2.319 0.847
H -1.029 -1.327 -3.493
H 1.519 0.953 -0.612
N -0.664 0.114 1.853
H -1.450 -0.155 -2.240
H -1.868 -1.876 -2.033
C -1.129 -1.178 -2.421
O 0.095 0.283 2.797
C 1.189 0.949 0.426
H -0.864 0.626 -0.131

SMILES: CSC[C@H](CN)[N+](=O)[O-]

26
C10H11ClN2O2
C 1.163 -1.775 2.281
H 2.035 -0.700 -1.524
H -2.508 -0.786 -2.433
H 0.883 -2.765 2.608
O -0.230 -1.624 -1.968
H -0.009 1.436 -1.331
H -1.739 0.509 -3.351
H 2.027 1.238 3.581
N 0.374 0.514 -1.494
H -4.155 0.055 -1.169
H -4.110 1.608 -0.404
C 1.672 0.153 -0.953
C 1.252 -1.466 0.930
C 1.812 0.489 2.834
O -1.838 2.194 -1.216
H 2.347 0.991 -1.120
C -1.858 0.080 -2.354
C -0.494 -0.433 -1.903
Cl 1.334 -1.172 4.908
N -3.691 0.928 -1.012
H 1.026 -2.217 0.185
H 2.190 1.777 1.168
C 1.619 -0.185 0.514
C 1.898 0.781 1.477
C 1.442 -0.791 3.221
C -2.444 1.164 -1.475

SMILES: NC(=O)CC(=O)NCc1ccc(Cl)cc1